# Conformers of NC(=O)N(C(=O)N[C@@]12CCCC[C@]1(F)CCNC2)C1CCCCC1 (calculated, gas phase, atoms numbered as in the SMILES, hydrogens last, ±0.1 kcal/mol)

conformer	shape	energy above the lowest (kcal/mol)
1	H25-N1-C2-O3 150°; N1-C2-N4-C5 160°; C2-N4-C5-O6 -159°; N4-C5-N7-C8 -177°; C5-N7-C8-C9 55°; hydrogen bond N7-H···O3 1.81 Å	0.00
2	H25-N1-C2-O3 -170°; N1-C2-N4-C5 -25°; C2-N4-C5-O6 24°; N4-C5-N7-C8 174°; C5-N7-C8-C9 60°; hydrogen bond N1-H···O6 1.82 Å	0.36
3	H25-N1-C2-O3 -8°; N1-C2-N4-C5 1°; C2-N4-C5-O6 -21°; N4-C5-N7-C8 174°; C5-N7-C8-C9 59°; hydrogen bond N1-H···O6 1.82 Å	0.38
4	H25-N1-C2-O3 11°; N1-C2-N4-C5 160°; C2-N4-C5-O6 -161°; N4-C5-N7-C8 -175°; C5-N7-C8-C9 52°; hydrogen bond N7-H···O3 1.80 Å	3.72
5	H25-N1-C2-O3 -13°; N1-C2-N4-C5 -24°; C2-N4-C5-O6 25°; N4-C5-N7-C8 172°; C5-N7-C8-C9 179°; hydrogen bond N1-H···O6 1.82 Å	3.73